Heats of reaction (calculated, isolated molecules, 298.15 K, machine-learned potential, ±0.7 kcal/mol)

reaction: type; reaction enthalpy (kcal/mol); ΔG (kcal/mol)
- CC(=O)NCNC(=O)C(N)C=O + chlorine (ClCl) → NC(C=O)C(=O)NCNC(=O)CCl + hydrogen chloride (Cl): chlorination of a saturated carbon; -26.2; -24.9
- CC(=O)NCNC(=O)C(N)C=O + methane (C) → ethane (CC) + NC(C=O)C(=O)NCNC=O: exchange of groups with methane; 9.3; 9.0
- CC(=O)NCNC(=O)C(N)CN + methane (C) → ethane (CC) + NCC(N)C(=O)NCNC=O: exchange of groups with methane; 9.0; 8.8